Calculated reaction thermochemistry (isolated molecules, 298.15 K, machine-learned potential, ±0.5 kcal/mol)

reaction	type	ΔH (kcal/mol)	Gibbs energy of reaction (kcal/mol)
NCCSCCl + O ⇌ NCCSCO + Cl	exchange of chlorine for hydroxyl	0.5	1.9
NCCSCCl + ClCl ⇌ NCCSC(Cl)Cl + Cl	chlorination of a saturated carbon	-24.3	-23.7
NCCSCCl + C ⇌ CCN + CSCCl	exchange of groups with methane	4.0	1.6
NCCSCCl + ClCl ⇌ NC(Cl)CSCCl + Cl	chlorination of a saturated carbon	-34.3	-33.6
NCCSCCl + C ⇌ CCSCCl + CN	exchange of groups with methane	5.3	3.0
NCCSCCl + OO ⇌ NCCS(=O)CCl + O	oxidation of the sulfur atom with hydrogen peroxide	-49.2	-48.2